**Conformers, calculated (gas phase, atoms numbered as in the SMILES, hydrogens last, machine-learned potential, ±0.4 kJ/mol)**

CC(C)/C=N/CC=O

{"conformer": "1", "shape": "C1-C2-C4-N5 -1°; C4-N5-C6-C7 -129°; N5-C6-C7-O8 149°", "energy_above_the_lowest_kj_per_mol": 0.0}
{"conformer": "2", "shape": "C1-C2-C4-N5 5°; C4-N5-C6-C7 129°; N5-C6-C7-O8 -152°", "energy_above_the_lowest_kj_per_mol": 0.1}
{"conformer": "3", "shape": "C1-C2-C4-N5 118°; C4-N5-C6-C7 -127°; N5-C6-C7-O8 151°", "energy_above_the_lowest_kj_per_mol": 0.3}
{"conformer": "4", "shape": "C1-C2-C4-N5 -120°; C4-N5-C6-C7 -87°; N5-C6-C7-O8 18°", "energy_above_the_lowest_kj_per_mol": 4.3}

C[Si](C)(C)[C@@]12C[C@@H]1[C@@H](C(=O)O)[C@H](C(F)F)N(C(=O)CN)C2

{"conformer": "1", "shape": "C1-Si2-C5-C6 102°; C7-C8-C9-O10 72°; C8-C9-O11-H35 178°; C8-C12-C13-F14 -61°; C12-N16-C17-O18 -2°", "energy_above_the_lowest_kj_per_mol": 0.0}
{"conformer": "2", "shape": "C1-Si2-C5-C6 110°; C7-C8-C9-O10 124°; C8-C9-O11-H35 -180°; C8-C12-C13-F14 -63°; C12-N16-C17-O18 173°", "energy_above_the_lowest_kj_per_mol": 5.1}
{"conformer": "3", "shape": "C1-Si2-C5-C6 98°; C7-C8-C9-O10 49°; C8-C9-O11-H35 -177°; C8-C12-C13-F14 72°; C12-N16-C17-O18 9°", "energy_above_the_lowest_kj_per_mol": 11.3}
{"conformer": "4", "shape": "C1-Si2-C5-C6 -10°; C7-C8-C9-O10 -141°; C8-C9-O11-H35 177°; C8-C12-C13-F14 174°; C12-N16-C17-O18 174°", "energy_above_the_lowest_kj_per_mol": 11.9}

C[Si](C)(C)[C@@]12C[C@@H]1[C@H](C(=O)O)[C@H](C(F)F)N(C(=O)CN)C2

{"conformer": "1", "shape": "C1-Si2-C5-C6 -20°; C7-C8-C9-O10 -58°; C8-C9-O11-H35 180°; C8-C12-C13-F14 -60°; C12-N16-C17-O18 -4°; hydrogen bond N20-H···O18 2.11 Å", "energy_above_the_lowest_kj_per_mol": 0.0}
{"conformer": "2", "shape": "C1-Si2-C5-C6 -150°; C7-C8-C9-O10 -148°; C8-C9-O11-H35 177°; C8-C12-C13-F14 -163°; C12-N16-C17-O18 8°", "energy_above_the_lowest_kj_per_mol": 0.1}
{"conformer": "3", "shape": "C1-Si2-C5-C6 -149°; C7-C8-C9-O10 -27°; C8-C9-O11-H35 177°; C8-C12-C13-F14 68°; C12-N16-C17-O18 176°", "energy_above_the_lowest_kj_per_mol": 0.8}
{"conformer": "4", "shape": "C1-Si2-C5-C6 -152°; C7-C8-C9-O10 -21°; C8-C9-O11-H35 177°; C8-C12-C13-F14 -65°; C12-N16-C17-O18 3°", "energy_above_the_lowest_kj_per_mol": 5.6}
{"conformer": "5", "shape": "C1-Si2-C5-C6 -25°; C7-C8-C9-O10 85°; C8-C9-O11-H35 179°; C8-C12-C13-F14 167°; C12-N16-C17-O18 -4°", "energy_above_the_lowest_kj_per_mol": 8.0}

C[Si](C)(C)[C@@]12C[C@H]1[C@@H](C(=O)O)[C@@H](C(F)F)N(C(=O)CN)C2

{"conformer": "1", "shape": "C1-Si2-C5-C6 -158°; C7-C8-C9-O10 67°; C8-C9-O11-H35 178°; C8-C12-C13-F14 -177°; C12-N16-C17-O18 179°", "energy_above_the_lowest_kj_per_mol": 0.0}
{"conformer": "2", "shape": "C1-Si2-C5-C6 -157°; C7-C8-C9-O10 66°; C8-C9-O11-H35 178°; C8-C12-C13-F14 -62°; C12-N16-C17-O18 180°", "energy_above_the_lowest_kj_per_mol": 0.2}
{"conformer": "3", "shape": "C1-Si2-C5-C6 -24°; C7-C8-C9-O10 63°; C8-C9-O11-H35 179°; C8-C12-C13-F14 -177°; C12-N16-C17-O18 -1°", "energy_above_the_lowest_kj_per_mol": 1.1}
{"conformer": "4", "shape": "C1-Si2-C5-C6 177°; C7-C8-C9-O10 0°; C8-C9-O11-H35 178°; C8-C12-C13-F14 36°; C12-N16-C17-O18 3°", "energy_above_the_lowest_kj_per_mol": 9.8}
{"conformer": "5", "shape": "C1-Si2-C5-C6 -65°; C7-C8-C9-O10 153°; C8-C9-O11-H35 -175°; C8-C12-C13-F14 57°; C12-N16-C17-O18 -1°; hydrogen bond N20-H···O18 2.13 Å", "energy_above_the_lowest_kj_per_mol": 15.1}